## Bond dissociation enthalpies (calculated, gas phase, 298.15 K, ±2 kJ/mol)

### C=Cc1cc(C2CC2)c(-c2ccccc2)o1

{"bond": "C-C", "radicals_formed": "[CH]=C (vinyl radical) + [c]1cc(C2CC2)c(-c2ccccc2)o1", "bond_dissociation_enthalpy_kj_per_mol": 529}
{"bond": "C-C", "radicals_formed": "C=Cc1c[c]c(-c2ccccc2)o1 + [CH]1CC1", "bond_dissociation_enthalpy_kj_per_mol": 496}
{"bond": "C-C", "radicals_formed": "C=Cc1cc(C2CC2)[c]o1 + [c]1ccccc1 (phenyl radical)", "bond_dissociation_enthalpy_kj_per_mol": 535}
{"bond": "C-H", "radicals_formed": "[CH]=Cc1cc(C2CC2)c(-c2ccccc2)o1 + [H] (hydrogen atom)", "bond_dissociation_enthalpy_kj_per_mol": 472}
{"bond": "C-H", "radicals_formed": "C=[C]c1cc(C2CC2)c(-c2ccccc2)o1 + [H] (hydrogen atom)", "bond_dissociation_enthalpy_kj_per_mol": 430}
{"bond": "C-H", "radicals_formed": "C=Cc1[c]c(C2CC2)c(-c2ccccc2)o1 + [H] (hydrogen atom)", "bond_dissociation_enthalpy_kj_per_mol": 502}
{"bond": "C-H", "radicals_formed": "C=Cc1cc([C]2CC2)c(-c2ccccc2)o1 + [H] (hydrogen atom)", "bond_dissociation_enthalpy_kj_per_mol": 404}
{"bond": "C-H", "radicals_formed": "C=Cc1cc(C2[CH]C2)c(-c2ccccc2)o1 + [H] (hydrogen atom)", "bond_dissociation_enthalpy_kj_per_mol": 456}
{"bond": "C-H", "radicals_formed": "C=Cc1cc(C2CC2)c(-c2[c]cccc2)o1 + [H] (hydrogen atom)", "bond_dissociation_enthalpy_kj_per_mol": 469}
{"bond": "C-H", "radicals_formed": "C=Cc1cc(C2CC2)c(-c2c[c]ccc2)o1 + [H] (hydrogen atom)", "bond_dissociation_enthalpy_kj_per_mol": 471}
{"bond": "C-H", "radicals_formed": "C=Cc1cc(C2CC2)c(-c2cc[c]cc2)o1 + [H] (hydrogen atom)", "bond_dissociation_enthalpy_kj_per_mol": 473}

### CCc1cc(C)cc(OC)c1

{"bond": "C-C", "radicals_formed": "[CH3] (methyl radical) + [CH2]c1cc(C)cc(OC)c1", "bond_dissociation_enthalpy_kj_per_mol": 323}
{"bond": "C-C", "radicals_formed": "[CH2]C (ethyl radical) + COc1c[c]cc(C)c1", "bond_dissociation_enthalpy_kj_per_mol": 426}
{"bond": "C-C", "radicals_formed": "CCc1c[c]cc(OC)c1 + [CH3] (methyl radical)", "bond_dissociation_enthalpy_kj_per_mol": 430}
{"bond": "C-O", "radicals_formed": "CCc1c[c]cc(C)c1 + C[O] (methoxy radical)", "bond_dissociation_enthalpy_kj_per_mol": 425}
{"bond": "C-O", "radicals_formed": "CCc1cc(C)cc([O])c1 + [CH3] (methyl radical)", "bond_dissociation_enthalpy_kj_per_mol": 268}
{"bond": "C-H", "radicals_formed": "[CH2]Cc1cc(C)cc(OC)c1 + [H] (hydrogen atom)", "bond_dissociation_enthalpy_kj_per_mol": 425}
{"bond": "C-H", "radicals_formed": "C[CH]c1cc(C)cc(OC)c1 + [H] (hydrogen atom)", "bond_dissociation_enthalpy_kj_per_mol": 365}
{"bond": "C-H", "radicals_formed": "CCc1[c]c(C)cc(OC)c1 + [H] (hydrogen atom)", "bond_dissociation_enthalpy_kj_per_mol": 475}
{"bond": "C-H", "radicals_formed": "[CH2]c1cc(CC)cc(OC)c1 + [H] (hydrogen atom)", "bond_dissociation_enthalpy_kj_per_mol": 374}
{"bond": "C-H", "radicals_formed": "CCc1cc(C)[c]c(OC)c1 + [H] (hydrogen atom)", "bond_dissociation_enthalpy_kj_per_mol": 472}
{"bond": "C-H", "radicals_formed": "[CH2]Oc1cc(C)cc(CC)c1 + [H] (hydrogen atom)", "bond_dissociation_enthalpy_kj_per_mol": 408}
{"bond": "C-H", "radicals_formed": "CCc1[c]c(OC)cc(C)c1 + [H] (hydrogen atom)", "bond_dissociation_enthalpy_kj_per_mol": 472}